Binding of pairs of molecules (calculated, isolated molecules, best geometry found, against the relaxed molecules far apart, ±0.4 kJ/mol)

pair: binding energy (kJ/mol), closest contact
- C[C@@H](Br)C#N with C=C: 13, H···C 2.90 Å
- OCC[C@@H]1CN1 with Fc1ccccc1: 22, H···F 2.46 Å
- C=NC(=O)CO with CSC: 23, O···H 2.52 Å
- CN(C)C=N with FC(F)F: 26, N···H 2.22 Å
- SN1C=CCC1 with CNC(C)=O: 28, N···H 2.14 Å
- NC(=O)C[SiH3] with C1CO1: 37, H···O 1.90 Å